**Conformers of C#CCOC(=N)Cc1ccc(Cl)cc1, computed (gas phase, atoms numbered as in the SMILES, hydrogens last, from a machine-learned potential, ±0.004 eV)**

{"conformer": "1", "shape": "C2-C3-O4-C5 -73°; C3-O4-C5-N6 7°; O4-C5-C7-C8 75°; C5-C7-C8-C9 76°", "delta_e_ev": 0.000}
{"conformer": "2", "shape": "C2-C3-O4-C5 74°; C3-O4-C5-N6 -6°; O4-C5-C7-C8 -71°; C5-C7-C8-C9 -78°", "delta_e_ev": 0.000}
{"conformer": "3", "shape": "C2-C3-O4-C5 -70°; C3-O4-C5-N6 -1°; O4-C5-C7-C8 -75°; C5-C7-C8-C9 -68°", "delta_e_ev": 0.001}
{"conformer": "4", "shape": "C2-C3-O4-C5 70°; C3-O4-C5-N6 0°; O4-C5-C7-C8 73°; C5-C7-C8-C9 -101°", "delta_e_ev": 0.003}
{"conformer": "5", "shape": "C2-C3-O4-C5 180°; C3-O4-C5-N6 -2°; O4-C5-C7-C8 -77°; C5-C7-C8-C9 -83°", "delta_e_ev": 0.034}